Calculated positions (Å), relaxed molecules. Atoms in no particular order

{"atoms": ["H", "H", "O", "C", "H", "O", "N", "F", "C", "H", "C", "H", "H", "F", "C", "F", "C", "C", "H", "H", "H", "S", "H", "C"],
 "positions": [[3.89, -0.61, -0.29], [-0.19, 1.51, 3.07], [0.58, -1.21, 3.17], [-1.69, 1.39, -2.38], [-3.07, -0.24, -2.02], [-1.58, -0.76, 2.01], [-0.01, -0.47, -0.59], [-1.9, 1.42, -3.7], [-1.31, -0.68, -0.98], [1.26, 1.3, 2.05], [-2.07, 0.08, -1.79], [0.42, 0.4, -0.83], [2.48, -1.48, 1.49], [-0.39, 1.7, -2.19], [0.55, -1.16, 0.52], [-2.39, 2.41, -1.86], [0.19, 1.15, 2.12], [2.04, -1.1, 0.58], [0.21, -2.21, 0.53], [2.41, -0.26, -1.33], [-0.35, 1.63, 1.3], [-0.16, -0.58, 2.11], [-1.75, -1.58, -0.59], [2.81, -0.63, -0.4]]}

Bonds of each atom but hydrogen, with their lengths:
O3: S22 1.44
C4: F8 1.34, C11 1.49, F14 1.35, F16 1.34
O6: S22 1.43
N7: C9 1.37, H12 1.00, C15 1.42
F8: C4 1.34
C9: N7 1.37, C11 1.35, H23 1.08
C11: C4 1.49, H5 1.07, C9 1.35
F14: C4 1.35
C15: N7 1.42, C18 1.49, H19 1.10, S22 1.84
F16: C4 1.34
C17: H2 1.08, H10 1.08, H21 1.09, S22 1.77
C18: H13 1.08, C15 1.49, C24 1.33
S22: O3 1.44, O6 1.43, C15 1.84, C17 1.77
C24: H1 1.09, C18 1.33, H20 1.08

Double bonds: O3=S22, O6=S22, C9=C11, C18=C24

SMILES: C=C[C@H](N/C=C\C(F)(F)F)S(C)(=O)=O

Atoms in the order of the SMILES: C24, C18, C15, N7, C9, C11, C4, F16, F14, F8, S22, C17, O3, O6

---

{"atoms": ["H", "C", "H", "H", "H", "C", "N", "O", "C", "H", "C", "C", "N", "H", "H", "H", "H", "C", "C", "C", "C", "C", "H"],
 "positions": [[-0.04, 0.94, -2.72], [-0.15, -1.52, -0.34], [-0.81, 3.29, -2.6], [-0.68, -3.29, 1.84], [-1.69, -2.09, 2.81], [0.03, 1.49, -1.79], [-0.35, 3.55, -0.62], [0.19, -1.36, 2.12], [0.62, 1.66, 0.51], [-0.94, -1.39, -1.07], [0.16, 2.97, 0.47], [-0.72, -1.23, 1.03], [0.74, -3.98, -0.52], [1.41, -0.8, -1.64], [-1.33, -0.34, 1.07], [1.01, 1.24, 1.43], [0.2, 3.58, 1.36], [0.55, 0.89, -0.65], [-0.93, -2.26, 2.06], [0.34, -2.9, -0.44], [1.01, -0.55, -0.66], [-0.4, 2.81, -1.72], [1.79, -0.7, 0.08]]}

Bonds of each atom but hydrogen, with their lengths:
C2: H10 1.08, C12 1.51, C20 1.47, C21 1.55
C6: H1 1.08, C18 1.39, C22 1.39
N7: C11 1.34, C22 1.33
O8: C12 1.43, C19 1.44
C9: C11 1.39, H16 1.08, C18 1.39
C11: N7 1.34, C9 1.39, H17 1.08
C12: C2 1.51, O8 1.43, H15 1.08, C19 1.47
N13: C20 1.15
C18: C6 1.39, C9 1.39, C21 1.51
C19: H4 1.08, H5 1.08, O8 1.44, C12 1.47
C20: C2 1.47, N13 1.15
C21: C2 1.55, H14 1.09, C18 1.51, H23 1.09
C22: H3 1.08, C6 1.39, N7 1.33

Triple bond: N13#C20
Aromatic bonds: C6:C18, C6:C22, N7:C11, N7:C22, C9:C11, C9:C18

SMILES: N#C[C@H](Cc1ccncc1)[C@H]1CO1

Atoms in the order of the SMILES: N13, C20, C2, C21, C18, C6, C22, N7, C11, C9, C12, C19, O8